**Reaction thermochemistry, calculated (isolated molecules, 298.15 K, from a machine-learned potential, ±4 kJ/mol)**

{"reaction": "C(=CC1CCC1)c1cccc(-c2ccncc2)c1 + hydrogen ([H][H]) → c1cc(CCC2CCC2)cc(-c2ccncc2)c1", "reaction_enthalpy_kj_per_mol": -110.0, "gibbs_energy_of_reaction_kj_per_mol": -70.9}
{"reaction": "C(=Cc1ccccc1)Oc1ccccc1 + bromine (BrBr) → BrC(Oc1ccccc1)C(Br)c1ccccc1", "reaction_enthalpy_kj_per_mol": -103.3, "gibbs_energy_of_reaction_kj_per_mol": -54.5}
{"reaction": "C(=Cc1ccccc1)c1ccccc1 + chlorine (ClCl) → Clc1ccccc1C=Cc1ccccc1 + hydrogen chloride (Cl)", "reaction_enthalpy_kj_per_mol": -121.6, "gibbs_energy_of_reaction_kj_per_mol": -119.4}
{"reaction": "C=C(C)C=Cc1cccc(CC)c1 + hydrogen chloride (Cl) → C=C(C)CC(Cl)c1cccc(CC)c1", "reaction_enthalpy_kj_per_mol": -32.7, "gibbs_energy_of_reaction_kj_per_mol": 12.3}
{"reaction": "C=C(C)C=Cc1cccc(OC)c1 + hydrogen chloride (Cl) → C=C(C)CC(Cl)c1cccc(OC)c1", "reaction_enthalpy_kj_per_mol": -32.8, "gibbs_energy_of_reaction_kj_per_mol": 12.3}
{"reaction": "C=C(C)C=Cc1cccc(S(C)=O)c1 + methane (C) → isoprene (C=CC(=C)C) + Cc1cccc(S(C)=O)c1", "reaction_enthalpy_kj_per_mol": 32.5, "gibbs_energy_of_reaction_kj_per_mol": 20.4}
{"reaction": "C=C(C)c1cccc(C=CB(O)O)c1 + hydrogen chloride (Cl) → CC(C)(Cl)c1cccc(C=CB(O)O)c1", "reaction_enthalpy_kj_per_mol": -58.7, "gibbs_energy_of_reaction_kj_per_mol": -11.2}
{"reaction": "C=C(C)c1cccc(C=CC(F)(F)F)c1 + chlorine (ClCl) → C=C(CCl)c1cccc(C=CC(F)(F)F)c1 + hydrogen chloride (Cl)", "reaction_enthalpy_kj_per_mol": -111.8, "gibbs_energy_of_reaction_kj_per_mol": -108.6}
{"reaction": "C=C(C)c1cccc(C=CC)c1 + hydrogen bromide (Br) → C=C(C)c1cccc(C(Br)CC)c1", "reaction_enthalpy_kj_per_mol": -61.1, "gibbs_energy_of_reaction_kj_per_mol": -13.8}
{"reaction": "C=C(C)c1cccc(C=Cc2ccccc2)c1 + hydrogen ([H][H]) → CC(C)c1cccc(C=Cc2ccccc2)c1", "reaction_enthalpy_kj_per_mol": -113.6, "gibbs_energy_of_reaction_kj_per_mol": -77.5}
{"reaction": "C=CC=Cc1cccc(OC(F)(F)F)c1 + chlorine (ClCl) → C=CC=Cc1ccc(Cl)c(OC(F)(F)F)c1 + hydrogen chloride (Cl)", "reaction_enthalpy_kj_per_mol": -112.5, "gibbs_energy_of_reaction_kj_per_mol": -109.5}
{"reaction": "C=CCC=Cc1cccc(-c2ccco2)c1 + chlorine (ClCl) → C=CC(Cl)C=Cc1cccc(-c2ccco2)c1 + hydrogen chloride (Cl)", "reaction_enthalpy_kj_per_mol": -124.0, "gibbs_energy_of_reaction_kj_per_mol": -120.4}